# Conformers, calculated (isolated molecules, atoms numbered as in the SMILES, hydrogens last, ±0.4 kJ/mol)

## F[C@H](S)CCCl

| conformer | shape | ΔE (kJ/mol) |
| --- | --- | --- |
| 1 | F1-C2-S3-H8 73°; F1-C2-C4-C5 -57°; C2-C4-C5-Cl6 -65° | 0.0 |
| 2 | F1-C2-S3-H8 -72°; F1-C2-C4-C5 -173°; C2-C4-C5-Cl6 63° | 1.6 |
| 3 | F1-C2-S3-H8 79°; F1-C2-C4-C5 -171°; C2-C4-C5-Cl6 63° | 2.0 |
| 4 | F1-C2-S3-H8 -78°; F1-C2-C4-C5 -58°; C2-C4-C5-Cl6 -179° | 3.9 |
| 5 | F1-C2-S3-H8 73°; F1-C2-C4-C5 -57°; C2-C4-C5-Cl6 -179° | 4.5 |

## CC(C)(C)c1ccccc1O[C@H]1CS[C@]2(NN)OC[C@H](NO)[C@@H]12

| conformer | shape | ΔE (kJ/mol) |
| --- | --- | --- |
| 1 | C1-C2-C5-C6 1°; C9-C10-O11-C12 -2°; C10-O11-C12-C13 74°; S14-C15-N16-N17 -78°; C15-N16-N17-H41 -31° | 0.0 |
| 2 | C1-C2-C5-C6 -7°; C9-C10-O11-C12 -17°; C10-O11-C12-C13 79°; S14-C15-N16-N17 26°; C15-N16-N17-H41 -37° | 1.1 |
| 3 | C1-C2-C5-C6 6°; C9-C10-O11-C12 -6°; C10-O11-C12-C13 82°; S14-C15-N16-N17 -58°; C15-N16-N17-H41 87° | 3.5 |
| 4 | C1-C2-C5-C6 1°; C9-C10-O11-C12 22°; C10-O11-C12-C13 151°; S14-C15-N16-N17 163°; C15-N16-N17-H41 -98° | 4.7 |
| 5 | C1-C2-C5-C6 -123°; C9-C10-O11-C12 42°; C10-O11-C12-C13 96°; S14-C15-N16-N17 -63°; C15-N16-N17-H41 -49° | 11.2 |